**Isomers (computed, isolated molecules, 298.15 K, from a machine-learned potential, ±0.2 kcal/mol)**

C13H17NO2S

isomer: ΔH relative to the lowest isomer listed (kcal/mol)
O=C(Oc1ccc[nH]1)[C@@]12CCCC[C@@H]1CSC2: 0.0
O=C(Oc1ccc[nH]1)[C@@]12CCCC[C@H]1CSC2: 0.9

C7H14O5

O=C(O)C[C@@H](O)[C@H](O)CCCO: 0.0
O=C(O)C[C@@H](O)[C@@H](O)CCCO: 0.0